Calculated bond dissociation enthalpy by substituent (isolated molecules, 298.15 K, ±0.6 kcal/mol):

substituent: molecule | product | bond dissociation enthalpy (kcal/mol)
cyano: C#CCC(=O)c1cccc(C#N)c1 | C#C[CH]C(=O)c1cccc(C#N)c1 + [H] | 85.1
carboxy: C#CCC(=O)c1cccc(C(=O)O)c1 | C#C[CH]C(=O)c1cccc(C(=O)O)c1 + [H] | 85.3
cyclopropyl: C#CCC(=O)c1cccc(C2CC2)c1 | C#C[CH]C(=O)c1cccc(C2CC2)c1 + [H] | 85.5
acetyl: C#CCC(=O)c1cccc(C(C)=O)c1 | C#C[CH]C(=O)c1cccc(C(C)=O)c1 + [H] | 85.5
aminomethyl: C#CCC(=O)c1cccc(CN)c1 | C#C[CH]C(=O)c1cccc(CN)c1 + [H] | 85.5
vinyl: C#CCC(=O)c1cccc(C=C)c1 | C#C[CH]C(=O)c1cccc(C=C)c1 + [H] | 85.7
nitro: C#CCC(=O)c1cccc([N+](=O)[O-])c1 | C#C[CH]C(=O)c1cccc([N+](=O)[O-])c1 + [H] | 85.8
phenyl: C#CCC(=O)c1cccc(-c2ccccc2)c1 | C#C[CH]C(=O)c1cccc(-c2ccccc2)c1 + [H] | 85.8